Distorted molecules, calculated positions (Å), relaxed positions (Å), forces (kcal/mol/Å, ±0.2) and work on the way back, half of force times distance (kcal/mol). Atoms in the order of the SMILES, hydrogens last

FCCOCF

{"atoms": ["F", "C", "C", "O", "C", "F", "H", "H", "H", "H", "H", "H"],
 "positions": [[0.626, -0.413, -2.327], [-0.438, 0.247, -1.713], [-0.486, -0.127, -0.281], [0.594, 0.476, 0.406], [0.837, -0.037, 1.635], [-0.201, 0.366, 2.51], [-1.346, -0.076, -2.221], [-0.3, 1.31, -1.801], [-0.449, -1.251, -0.138], [-1.411, 0.196, 0.181], [1.741, 0.43, 2.033], [0.862, -1.124, 1.726]],
 "relaxed_positions": [[0.619, -0.417, -2.331], [-0.437, 0.225, -1.709], [-0.487, -0.146, -0.258], [0.614, 0.462, 0.399], [0.82, -0.013, 1.665], [-0.207, 0.375, 2.51], [-1.357, -0.081, -2.206], [-0.293, 1.298, -1.824], [-0.435, -1.233, -0.148], [-1.426, 0.207, 0.174], [1.741, 0.426, 2.036], [0.843, -1.105, 1.692]],
 "forces": [[-4.0, 7.5, 1.7], [4.3, -16.9, -7.3], [-2.7, -35.3, 22.9], [10.5, -4.9, -9.5], [-7.8, 19.2, 27.6], [6.9, -6.7, -5.1], [-0.7, 2.7, 1.0], [3.3, 9.8, -5.6], [2.0, 24.6, -8.0], [-8.2, 4.9, -1.6], [-2.6, -4.4, -6.0], [-0.9, -0.5, -10.0]],
 "work": [[0.0], [0.2], [0.6], [0.2], [0.7], [-0.1], [0.0], [0.0], [0.3], [0.1], [0.0], [0.2]]}

Sum of the work: 2.2 kcal/mol. Energy above the relaxed shape: 2.2 kcal/mol

O=Cc1cccnc1CO

{"atoms": ["O", "C", "C", "C", "C", "C", "N", "C", "C", "O", "H", "H", "H", "H", "H", "H", "H"],
 "positions": [[0.384, 1.208, 2.593], [1.048, 0.452, 1.921], [0.67, -0.065, 0.593], [1.547, -0.936, -0.042], [1.227, -1.444, -1.292], [0.027, -1.049, -1.859], [-0.83, -0.213, -1.263], [-0.53, 0.277, -0.062], [-1.557, 1.211, 0.528], [-2.694, 1.49, -0.169], [2.026, 0.088, 2.284], [2.472, -1.21, 0.449], [1.885, -2.123, -1.814], [-0.271, -1.413, -2.833], [-1.883, 0.816, 1.493], [-1.084, 2.173, 0.738], [-2.475, 0.846, -1.108]],
 "relaxed_positions": [[0.384, 1.208, 2.593], [1.048, 0.452, 1.921], [0.67, -0.065, 0.593], [1.547, -0.936, -0.042], [1.227, -1.444, -1.292], [0.027, -1.049, -1.859], [-0.83, -0.213, -1.263], [-0.53, 0.277, -0.062], [-1.557, 1.211, 0.528], [-2.657, 1.382, -0.326], [2.026, 0.088, 2.284], [2.472, -1.21, 0.449], [1.885, -2.123, -1.814], [-0.271, -1.413, -2.833], [-1.883, 0.816, 1.493], [-1.084, 2.173, 0.738], [-2.475, 0.846, -1.108]],
 "forces": [[1.2, -0.6, 0.0], [-0.7, 0.9, 1.3], [-0.8, 0.7, 0.4], [-0.9, 1.0, 0.9], [-0.4, -0.3, -1.3], [-1.2, -1.1, -2.9], [-4.5, 4.7, 3.4], [-8.2, 1.1, -6.9], [18.5, 15.6, 47.7], [4.2, -76.1, -133.7], [0.4, -0.3, 0.0], [0.2, 0.0, 0.1], [-0.5, 0.4, 0.1], [0.2, 0.0, 0.2], [10.5, -3.1, 6.3], [10.7, -2.9, 5.8], [-28.8, 59.9, 78.5]],
 "work": [[0.0], [0.0], [0.0], [0.0], [0.0], [0.0], [0.0], [0.0], [0.0], [14.7], [0.0], [0.0], [0.0], [0.0], [0.0], [0.0], [0.0]]}

Sum of the work: 14.7 kcal/mol. Energy above the relaxed shape: 17.6 kcal/mol

N#C[C@@H]1C(=O)N[C@@H]1c1ccc(N)cc1

{"atoms": ["N", "C", "C", "C", "O", "N", "C", "C", "C", "C", "C", "N", "C", "C", "H", "H", "H", "H", "H", "H", "H", "H", "H"],
 "positions": [[-2.997, 0.471, -1.081], [-2.172, -0.152, -1.597], [-1.13, -0.933, -2.235], [-1.131, -2.459, -1.933], [-1.896, -3.361, -2.122], [0.114, -2.371, -1.387], [0.288, -0.927, -1.553], [0.467, -0.13, -0.3], [1.217, 1.043, -0.33], [1.35, 1.837, 0.8], [0.733, 1.468, 1.996], [0.908, 2.228, 3.15], [-0.011, 0.286, 2.032], [-0.214, -0.607, 0.904], [-1.103, -0.728, -3.303], [0.716, -3.077, -0.998], [1.067, -0.677, -2.273], [1.703, 1.343, -1.249], [1.942, 2.742, 0.758], [0.184, 2.118, 3.838], [1.116, 3.199, 2.985], [-0.489, -0.016, 2.955], [-0.733, -1.404, 0.947]],
 "relaxed_positions": [[-2.997, 0.471, -1.081], [-2.172, -0.152, -1.597], [-1.13, -0.933, -2.235], [-1.131, -2.459, -1.933], [-1.896, -3.361, -2.122], [0.114, -2.371, -1.387], [0.288, -0.927, -1.553], [0.467, -0.13, -0.3], [1.217, 1.043, -0.33], [1.35, 1.837, 0.8], [0.733, 1.468, 1.996], [0.908, 2.228, 3.15], [-0.011, 0.286, 2.032], [-0.143, -0.499, 0.898], [-1.103, -0.728, -3.303], [0.716, -3.077, -0.998], [1.067, -0.677, -2.273], [1.703, 1.343, -1.249], [1.942, 2.742, 0.758], [0.184, 2.118, 3.838], [1.116, 3.199, 2.985], [-0.489, -0.016, 2.955], [-0.733, -1.404, 0.947]],
 "forces": [[-0.9, 0.6, 0.6], [1.3, -1.0, -0.8], [-0.5, 0.5, 0.3], [-0.5, -0.7, -0.5], [0.6, 0.6, 0.3], [-0.3, -0.5, 0.5], [3.3, 3.4, -4.0], [-31.4, -36.6, 26.6], [-6.5, -5.9, 8.0], [0.2, 0.4, 0.9], [-1.4, -6.0, -8.1], [0.2, -0.3, 1.1], [-22.4, -48.0, -25.0], [140.2, 217.2, -8.8], [0.0, -0.1, -0.3], [0.1, 0.1, -0.1], [0.0, -0.6, -1.4], [-0.5, -1.2, -0.4], [0.0, 0.2, 0.1], [-0.4, -0.2, 0.1], [-0.3, -0.6, -0.4], [1.1, 3.9, 4.1], [-81.8, -125.3, 7.5]],
 "work": [[0.0], [0.0], [0.0], [0.0], [0.0], [0.0], [0.0], [0.0], [0.0], [0.0], [0.0], [0.0], [0.0], [16.7], [0.0], [0.0], [0.0], [0.0], [0.0], [0.0], [0.0], [0.0], [0.0]]}

Sum of the work: 16.7 kcal/mol. Energy above the relaxed shape: 15.7 kcal/mol

CC(C)(C)CO/C=C\c1ccc(Cl)cc1

{"atoms": ["C", "C", "C", "C", "C", "O", "C", "C", "C", "C", "C", "C", "Cl", "C", "C", "H", "H", "H", "H", "H", "H", "H", "H", "H", "H", "H", "H", "H", "H", "H", "H", "H"],
 "positions": [[-2.303, -1.229, -3.135], [-1.609, -0.948, -1.859], [-1.208, -2.32, -1.125], [-2.635, -0.24, -0.859], [-0.424, -0.075, -2.152], [0.318, 0.251, -0.856], [1.424, 0.853, -0.985], [2.17, 1.273, 0.029], [1.873, 1.183, 1.432], [2.84, 1.635, 2.322], [2.68, 1.561, 3.782], [1.586, 0.934, 4.274], [1.415, 0.766, 5.951], [0.639, 0.234, 3.375], [0.81, 0.509, 1.966], [-1.582, -1.793, -3.849], [-3.159, -1.819, -3.015], [-2.593, -0.321, -3.683], [-0.706, -2.028, -0.253], [-0.496, -2.868, -1.789], [-2.051, -2.926, -1.04], [-2.898, 0.736, -1.35], [-3.52, -0.781, -0.739], [-2.184, 0.065, -0.051], [-0.702, 0.858, -2.481], [0.336, -0.571, -2.801], [1.747, 1.188, -2.072], [3.038, 1.844, -0.236], [3.687, 2.184, 1.931], [3.441, 1.986, 4.396], [-0.143, -0.116, 3.789], [0.144, 0.077, 1.337]],
 "relaxed_positions": [[-2.274, -1.255, -3.182], [-1.619, -0.957, -1.836], [-1.182, -2.261, -1.173], [-2.602, -0.212, -0.937], [-0.404, -0.087, -2.109], [0.25, 0.216, -0.878], [1.395, 0.924, -1.011], [2.143, 1.338, 0.022], [1.919, 1.153, 1.452], [2.862, 1.684, 2.342], [2.723, 1.556, 3.716], [1.618, 0.884, 4.22], [1.429, 0.714, 5.933], [0.664, 0.346, 3.367], [0.814, 0.481, 1.993], [-1.591, -1.791, -3.843], [-3.159, -1.875, -3.04], [-2.584, -0.336, -3.682], [-0.705, -2.072, -0.213], [-0.474, -2.8, -1.804], [-2.046, -2.907, -1.008], [-2.931, 0.716, -1.406], [-3.482, -0.829, -0.75], [-2.147, 0.034, 0.022], [-0.707, 0.847, -2.593], [0.296, -0.612, -2.767], [1.695, 1.144, -2.029], [3.033, 1.887, -0.255], [3.723, 2.208, 1.947], [3.458, 1.97, 4.39], [-0.189, -0.174, 3.778], [0.07, 0.062, 1.335]],
 "forces": [[48.3, -0.7, -62.7], [-21.5, -24.2, 64.5], [34.5, 45.1, -80.2], [3.7, 20.5, -146.7], [52.8, -40.9, 56.3], [-102.3, -63.0, -23.7], [72.9, 61.0, -77.2], [6.9, 17.2, 1.3], [41.5, -2.7, 17.8], [-5.3, 17.8, 57.5], [17.0, 9.3, -84.9], [-41.9, -50.7, -43.8], [-6.9, -1.9, 23.8], [171.7, 134.1, -72.5], [-7.5, -22.9, 98.5], [-27.2, 16.9, 23.7], [-28.9, -21.3, 6.4], [0.7, -2.4, 6.1], [9.8, -3.3, 34.8], [-7.6, 7.9, 12.2], [-32.0, -18.7, 15.2], [-3.7, -17.1, 4.3], [-25.6, -23.3, 9.1], [52.3, 21.7, 108.9], [-16.3, 47.2, -28.8], [-15.8, 8.3, 6.3], [-13.0, -21.7, 48.3], [6.9, 1.1, -2.1], [3.4, -3.5, 2.2], [4.9, 4.1, 9.1], [-125.5, -67.8, 55.8], [-46.6, -26.0, -39.7]],
 "work": [[2.2], [1.0], [3.7], [6.1], [2.0], [4.8], [2.1], [0.5], [1.2], [1.0], [3.1], [1.8], [-0.2], [9.9], [1.6], [0.2], [0.5], [0.0], [0.8], [0.1], [0.0], [0.1], [0.0], [4.6], [1.4], [0.3], [1.9], [0.0], [0.0], [0.0], [4.5], [2.0]]}

Sum of the work: 57.1 kcal/mol. Energy above the relaxed shape: 57.0 kcal/mol

O=C1N[C@@H](S)[C@H]1O

{"atoms": ["O", "C", "N", "C", "S", "C", "O", "H", "H", "H", "H", "H"],
 "positions": [[1.624, 1.257, -1.632], [0.879, 0.536, -1.111], [0.949, -0.776, -0.681], [-0.27, -0.82, 0.121], [0.208, -0.762, 1.907], [-0.553, 0.641, -0.459], [-0.924, 1.65, 0.391], [1.717, -1.432, -0.686], [-0.913, -1.598, -0.109], [-1.158, -0.892, 2.327], [-1.304, 0.56, -1.242], [-0.335, 1.591, 1.126]],
 "relaxed_positions": [[1.61, 1.251, -1.677], [0.869, 0.53, -1.076], [0.969, -0.785, -0.664], [-0.235, -0.793, 0.138], [0.163, -0.783, 1.909], [-0.554, 0.621, -0.46], [-0.887, 1.661, 0.385], [1.724, -1.447, -0.722], [-0.936, -1.593, -0.086], [-1.103, -0.843, 2.34], [-1.315, 0.563, -1.236], [-0.303, 1.62, 1.15]],
 "forces": [[47.6, 42.7, -39.7], [-57.3, -39.4, 63.1], [2.7, -16.9, -2.8], [59.7, 61.5, 7.8], [-56.5, -9.7, -2.1], [-13.3, -21.6, -16.8], [-7.0, 2.1, -16.5], [-1.6, 1.7, -3.1], [-29.8, -31.8, -5.2], [44.2, 4.9, -7.1], [-1.9, 2.9, -1.1], [13.3, 3.6, 23.5]],
 "work": [[0.4], [1.5], [0.1], [1.9], [1.4], [0.2], [-0.1], [0.0], [0.2], [1.3], [0.0], [0.5]]}

Sum of the work: 7.6 kcal/mol. Energy above the relaxed shape: 7.7 kcal/mol